Conformers (computed, isolated molecules, atoms numbered as in the SMILES, hydrogens last, ±0.1 kcal/mol):

**N#C[C@@]1(Br)CN[C@@](F)(NO)N1C[C@H](O)F**

conformer  shape                                                                                                                                   relative energy (kcal/mol)
1          N6-C7-N9-O10 49°; C7-N9-O10-H20 101°; C7-N11-C12-C13 67°; N11-C12-C13-O14 164°; C12-C13-O14-H24 166°                                    0.00
2          N6-C7-N9-O10 -60°; C7-N9-O10-H20 135°; C7-N11-C12-C13 88°; N11-C12-C13-O14 45°; C12-C13-O14-H24 -39°; hydrogen bond O14-H···N11 2.26 Å  1.99
3          N6-C7-N9-O10 71°; C7-N9-O10-H20 -101°; C7-N11-C12-C13 -78°; N11-C12-C13-O14 -172°; C12-C13-O14-H24 174°                                 3.11
4          N6-C7-N9-O10 -101°; C7-N9-O10-H20 -94°; C7-N11-C12-C13 60°; N11-C12-C13-O14 42°; C12-C13-O14-H24 -60°                                   4.01
5          N6-C7-N9-O10 -45°; C7-N9-O10-H20 -110°; C7-N11-C12-C13 145°; N11-C12-C13-O14 73°; C12-C13-O14-H24 -175°                                 5.18

**N#C[C@@]1(Br)CN[C@](F)(NO)N1C[C@H](O)F**

conformer  shape                                                                                                                                                                       relative energy (kcal/mol)
1          N6-C7-N9-O10 -49°; C7-N9-O10-H20 -91°; C7-N11-C12-C13 -59°; N11-C12-C13-O14 -52°; C12-C13-O14-H24 -174°; hydrogen bond N6-H···O10 2.18 Å; hydrogen bond O10-H···O14 1.99 Å  0.00
2          N6-C7-N9-O10 -74°; C7-N9-O10-H20 130°; C7-N11-C12-C13 70°; N11-C12-C13-O14 43°; C12-C13-O14-H24 -46°                                                                        0.38
3          N6-C7-N9-O10 54°; C7-N9-O10-H20 113°; C7-N11-C12-C13 -131°; N11-C12-C13-O14 44°; C12-C13-O14-H24 -57°                                                                       2.62
4          N6-C7-N9-O10 -70°; C7-N9-O10-H20 -64°; C7-N11-C12-C13 -60°; N11-C12-C13-O14 82°; C12-C13-O14-H24 -19°                                                                       5.11
5          N6-C7-N9-O10 -180°; C7-N9-O10-H20 124°; C7-N11-C12-C13 54°; N11-C12-C13-O14 176°; C12-C13-O14-H24 170°                                                                      6.05

**N#C[C@@]1(C#Cc2nncs2)CCC[C@@H]1C(=O)NC1CCCCC1**

conformer  shape                                                                                   relative energy (kcal/mol)
1          C13-C14-C15-O16 -42°; C14-C15-N17-C18 168°; C15-N17-C18-C19 78°; N17 on C18 equatorial  0.00
2          C13-C14-C15-O16 -50°; C14-C15-N17-C18 0°; C15-N17-C18-C19 79°; N17 on C18 equatorial    4.19
3          C13-C14-C15-O16 -54°; C14-C15-N17-C18 -2°; C15-N17-C18-C19 79°; N17 on C18 axial        5.06
4          C13-C14-C15-O16 -4°; C14-C15-N17-C18 176°; C15-N17-C18-C19 -70°                         6.54

**N#C[C@@]1(C#Cc2nncs2)O[C@@H]1B(O)O**

conformer  shape                                                            relative energy (kcal/mol)
1          O11-C12-B13-O14 177°; C12-B13-O14-H18 179°; C12-B13-O15-H19 -1°  0.00
2          O11-C12-B13-O14 175°; C12-B13-O14-H18 179°; C12-B13-O15-H19 -1°  0.00
3          O11-C12-B13-O14 174°; C12-B13-O14-H18 180°; C12-B13-O15-H19 0°   0.21
4          O11-C12-B13-O14 -3°; C12-B13-O14-H18 -176°; C12-B13-O15-H19 1°   3.61

**N#C[C@@]1(C#Cc2nncs2)O[C@H]1B(O)O**

conformer  shape                                                               relative energy (kcal/mol)
1          O11-C12-B13-O14 -174°; C12-B13-O14-H18 -179°; C12-B13-O15-H19 0°    0.00
2          O11-C12-B13-O14 9°; C12-B13-O14-H18 177°; C12-B13-O15-H19 0°        4.03
3          O11-C12-B13-O14 -170°; C12-B13-O14-H18 -178°; C12-B13-O15-H19 176°  4.85
4          O11-C12-B13-O14 10°; C12-B13-O14-H18 176°; C12-B13-O15-H19 -179°    4.94

**N#C[C@@]1(C(=O)Oc2c[nH]nn2)Cc2c(cnnc2S(N)(=O)=O)N1**

conformer  shape                                                                                               relative energy (kcal/mol)
1          C2-C3-C4-O5 -117°; C3-C4-O6-C7 -180°; C4-O6-C7-C8 -4°; N17-C18-S19-N20 -24°; C18-S19-N20-H29 58°    0.00
2          C2-C3-C4-O5 -115°; C3-C4-O6-C7 -180°; C4-O6-C7-C8 -2°; N17-C18-S19-N20 -46°; C18-S19-N20-H29 -124°  2.18
3          C2-C3-C4-O5 -114°; C3-C4-O6-C7 -179°; C4-O6-C7-C8 3°; N17-C18-S19-N20 53°; C18-S19-N20-H29 -96°     2.38
4          C2-C3-C4-O5 115°; C3-C4-O6-C7 -178°; C4-O6-C7-C8 -7°; N17-C18-S19-N20 -53°; C18-S19-N20-H29 -127°   2.99